## Computed geometry and vibrations (gas phase, Å, at the energy minimum)

### Cc1ccc([C@@H]2COC(=O)[C@H]2C(C)(C)C)cc1, C15H20O2

37
Cc1ccc([C@@H]2COC(=O)[C@H]2C(C)(C)C)cc1 C15H20O2
C -3.587 -0.274 -3.617
C -2.387 -0.063 -2.738
C -2.103 1.189 -2.197
C -0.979 1.387 -1.403
C -0.105 0.340 -1.120
C 1.123 0.585 -0.284
C 2.404 0.481 -1.113
O 3.456 0.213 -0.180
C 2.946 -0.344 0.946
O 3.658 -0.717 1.833
C 1.421 -0.394 0.859
C 0.705 -0.161 2.207
C 0.933 -1.372 3.113
C 1.223 1.099 2.901
C -0.798 -0.018 1.966
C -0.385 -0.913 -1.666
C -1.509 -1.110 -2.458
H -3.324 -0.146 -4.668
H -3.990 -1.278 -3.497
H -4.374 0.441 -3.383
H -2.771 2.018 -2.393
H -0.784 2.367 -0.987
H 1.066 1.594 0.130
H 2.345 -0.345 -1.823
H 2.651 1.395 -1.646
H 1.179 -1.410 0.525
H 0.519 -2.273 2.657
H 1.992 -1.532 3.301
H 0.426 -1.217 4.067
H 0.669 1.256 3.827
H 2.279 1.009 3.149
H 1.083 1.988 2.283
H -1.039 0.888 1.410
H -1.315 0.028 2.925
H -1.194 -0.867 1.407
H 0.273 -1.751 -1.472
H -1.709 -2.094 -2.863

Harmonic vibrations (cm^-1): 21, 34, 46, 60, 86, 126, 152, 205, 213, 228, 242, 252, 277, 295, 317, 331, 349, 371, 386, 406, 414, 471, 510, 550, 557, 586, 640, 654, 711, 734, 792, 800, 830, 852, 863, 891, 939, 951, 955, 962, 965, 984, 998, 1009, 1038, 1043, 1058, 1065, 1084, 1090, 1121, 1139, 1163, 1204, 1213, 1230, 1235, 1244, 1259, 1272, 1290, 1317, 1319, 1337, 1348, 1377, 1402, 1405, 1408, 1419, 1432, 1450, 1486, 1489, 1497, 1499, 1502, 1512, 1516, 1529, 1530, 1557, 1623, 1666, 1836, 3016, 3026, 3028, 3032, 3040, 3048, 3058, 3094, 3099, 3104, 3107, 3113, 3124, 3129, 3134, 3145, 3163, 3163, 3180, 3182
Zero-point energy: 8.692 eV
Entropy at 298.15 K (vibrations below 60 cm^-1 counted as 60): 543.7 J/(mol K)
Rotational constants (GHz): 0.903, 0.280, 0.248

### C=C[C@@H]1C[C@@H](S[C@@H]2C[C@](C)(OCC)C[C@@H]2Cl)C[C@@](S)(C(C)(C)C)C1, C20H35ClOS2

59
C=C[C@@H]1C[C@@H](S[C@@H]2C[C@](C)(OCC)C[C@@H]2Cl)C[C@@](S)(C(C)(C)C)C1 C20H35ClOS2
C -5.008 2.032 2.533
C -3.880 1.587 1.981
C -3.846 0.486 0.958
C -2.892 -0.640 1.371
C -1.439 -0.245 1.149
S -0.406 -1.619 1.736
C 1.234 -0.878 1.554
C 2.064 -1.323 0.353
C 3.468 -0.763 0.650
C 3.624 0.620 0.040
O 4.533 -1.508 0.079
C 4.619 -2.885 0.403
C 5.947 -3.386 -0.113
C 3.534 -0.681 2.205
C 2.174 -1.134 2.732
Cl 2.198 -2.886 3.145
C -1.209 0.058 -0.325
C -2.078 1.204 -0.864
S -1.592 2.777 -0.029
C -1.931 1.345 -2.426
C -2.138 -0.005 -3.129
C -0.538 1.844 -2.824
C -2.959 2.333 -2.983
C -3.552 0.965 -0.480
H -5.970 1.616 2.258
H -5.003 2.823 3.268
H -2.937 2.030 2.278
H -4.856 0.070 0.929
H -3.061 -0.903 2.416
H -3.101 -1.532 0.771
H -1.196 0.628 1.758
H 1.080 0.206 1.521
H 1.672 -0.963 -0.596
H 2.069 -2.411 0.326
H 2.830 1.285 0.384
H 4.583 1.047 0.329
H 3.585 0.552 -1.046
H 4.542 -3.037 1.483
H 3.802 -3.441 -0.064
H 6.053 -4.450 0.095
H 6.768 -2.854 0.364
H 6.017 -3.233 -1.188
H 4.350 -1.273 2.609
H 3.701 0.354 2.508
H 1.855 -0.635 3.640
H -1.440 -0.857 -0.875
H -0.158 0.283 -0.507
H -0.286 2.714 -0.313
H -1.300 -0.682 -2.969
H -3.051 -0.510 -2.816
H -2.214 0.170 -4.203
H 0.258 1.244 -2.381
H -0.433 1.773 -3.907
H -0.388 2.886 -2.546
H -2.734 2.529 -4.033
H -2.926 3.281 -2.448
H -3.972 1.937 -2.932
H -4.137 1.864 -0.674
H -3.931 0.193 -1.153

Harmonic vibrations (cm^-1): 17, 20, 24, 33, 46, 66, 72, 82, 102, 110, 126, 134, 165, 170, 206, 221, 227, 237, 241, 257, 261, 264, 271, 272, 282, 298, 305, 319, 335, 343, 352, 356, 364, 371, 379, 390, 400, 428, 447, 453, 463, 478, 506, 526, 581, 610, 635, 666, 680, 708, 767, 791, 806, 820, 824, 834, 869, 878, 891, 895, 909, 921, 934, 936, 937, 948, 953, 964, 974, 984, 991, 1000, 1005, 1019, 1023, 1042, 1045, 1048, 1083, 1098, 1116, 1122, 1127, 1148, 1151, 1160, 1167, 1184, 1198, 1204, 1215, 1229, 1247, 1251, 1258, 1264, 1277, 1278, 1287, 1291, 1301, 1307, 1318, 1319, 1323, 1340, 1349, 1352, 1356, 1366, 1387, 1390, 1400, 1404, 1405, 1410, 1429, 1436, 1468, 1477, 1478, 1479, 1488, 1490, 1492, 1493, 1495, 1500, 1502, 1507, 1508, 1515, 1520, 1528, 1535, 1686, 2698, 3017, 3017, 3022, 3029, 3032, 3035, 3035, 3038, 3042, 3048, 3049, 3056, 3059, 3062, 3076, 3085, 3092, 3094, 3104, 3108, 3111, 3113, 3121, 3123, 3124, 3127, 3128, 3129, 3130, 3133, 3134, 3137, 3172, 3232
Zero-point energy: 14.080 eV
Entropy at 298.15 K (vibrations below 60 cm^-1 counted as 60): 743.6 J/(mol K)
Rotational constants (GHz): 0.299, 0.105, 0.089

### C=C[C@@H]1C[C@@H](S[C@H]2C[C@](C)(OCC)C[C@@H]2Cl)C[C@](S)(C(C)(C)C)C1, C20H35ClOS2

59
C=C[C@@H]1C[C@@H](S[C@H]2C[C@](C)(OCC)C[C@@H]2Cl)C[C@](S)(C(C)(C)C)C1 C20H35ClOS2
C 2.636 -3.293 0.533
C 2.946 -2.063 0.941
C 2.317 -0.782 0.477
C 1.179 -0.982 -0.509
C 0.550 0.338 -0.944
S -0.552 1.055 0.331
C -1.970 -0.056 0.254
C -2.717 -0.056 1.590
C -4.148 -0.548 1.288
C -5.190 0.336 1.957
O -4.197 -1.885 1.779
C -5.419 -2.572 1.578
C -5.192 -4.020 1.940
C -4.259 -0.513 -0.257
C -3.087 0.346 -0.703
Cl -2.697 0.107 -2.430
C 1.601 1.359 -1.406
C 2.877 1.500 -0.557
S 2.549 2.488 0.970
C 3.971 2.307 -1.353
C 5.143 2.708 -0.449
C 4.557 1.474 -2.501
C 3.379 3.585 -1.957
C 3.387 0.107 -0.161
H 3.159 -4.153 0.924
H 1.856 -3.480 -0.192
H 3.741 -1.943 1.671
H 1.928 -0.273 1.365
H 0.418 -1.643 -0.090
H 1.570 -1.478 -1.405
H -0.104 0.159 -1.794
H -1.632 -1.064 0.007
H -2.243 -0.695 2.331
H -2.746 0.961 1.985
H -5.087 1.360 1.597
H -6.203 0.006 1.732
H -5.049 0.333 3.038
H -6.205 -2.145 2.207
H -5.742 -2.484 0.535
H -4.423 -4.455 1.305
H -6.112 -4.590 1.816
H -4.869 -4.102 2.976
H -5.213 -0.137 -0.623
H -4.113 -1.522 -0.644
H -3.294 1.409 -0.594
H 1.125 2.330 -1.533
H 1.913 1.022 -2.399
H 1.451 1.836 1.366
H 5.931 3.142 -1.065
H 5.565 1.852 0.077
H 4.853 3.453 0.290
H 5.177 2.124 -3.119
H 3.791 1.046 -3.147
H 5.190 0.666 -2.139
H 2.699 3.368 -2.780
H 4.188 4.200 -2.354
H 2.843 4.169 -1.210
H 4.239 0.204 0.512
H 3.734 -0.413 -1.059

Harmonic vibrations (cm^-1): 8, 14, 30, 47, 57, 70, 80, 86, 95, 112, 119, 129, 139, 173, 180, 191, 228, 229, 246, 248, 261, 264, 273, 284, 300, 305, 313, 316, 324, 340, 342, 348, 360, 366, 391, 416, 426, 439, 450, 462, 468, 471, 519, 522, 552, 586, 615, 639, 681, 702, 727, 772, 804, 827, 839, 863, 869, 874, 886, 908, 919, 921, 932, 933, 950, 952, 960, 966, 966, 977, 989, 1018, 1026, 1028, 1039, 1044, 1054, 1073, 1090, 1105, 1108, 1125, 1127, 1132, 1148, 1166, 1184, 1187, 1196, 1208, 1210, 1245, 1249, 1258, 1260, 1262, 1264, 1279, 1284, 1300, 1305, 1312, 1313, 1327, 1330, 1338, 1344, 1352, 1368, 1371, 1386, 1402, 1403, 1407, 1410, 1419, 1433, 1434, 1458, 1468, 1475, 1480, 1489, 1490, 1490, 1492, 1496, 1498, 1499, 1507, 1511, 1515, 1519, 1526, 1536, 1690, 2691, 3003, 3005, 3021, 3027, 3032, 3034, 3035, 3037, 3043, 3043, 3047, 3049, 3059, 3064, 3074, 3088, 3091, 3096, 3102, 3107, 3110, 3111, 3114, 3120, 3122, 3123, 3125, 3126, 3130, 3132, 3135, 3135, 3154, 3238
Zero-point energy: 14.081 eV
Entropy at 298.15 K (vibrations below 60 cm^-1 counted as 60): 746.0 J/(mol K)
Rotational constants (GHz): 0.338, 0.090, 0.084

### C=C[C@@H]1C[C@H](S[C@@H]2C[C@@](C)(OCC)C[C@@H]2Cl)C[C@](S)(C(C)(C)C)C1, C20H35ClOS2

59
C=C[C@@H]1C[C@H](S[C@@H]2C[C@@](C)(OCC)C[C@@H]2Cl)C[C@](S)(C(C)(C)C)C1 C20H35ClOS2
C 1.180 -2.780 2.926
C 2.126 -1.945 2.499
C 2.033 -1.020 1.321
C 0.675 -1.035 0.631
C 0.670 -0.067 -0.542
S -0.900 -0.058 -1.451
C -2.018 0.581 -0.198
C -3.397 0.880 -0.779
C -4.101 1.731 0.292
C -4.925 2.846 -0.330
O -4.918 0.808 1.017
C -5.697 1.365 2.060
C -6.207 0.224 2.907
C -2.956 2.264 1.196
C -1.651 1.890 0.500
Cl -1.177 3.163 -0.673
C 1.751 -0.449 -1.546
C 3.164 -0.488 -0.943
S 3.632 1.195 -0.347
C 4.214 -1.017 -1.986
C 5.570 -1.260 -1.319
C 4.423 -0.019 -3.129
C 3.752 -2.340 -2.615
C 3.152 -1.358 0.327
H 1.348 -3.415 3.784
H 0.218 -2.856 2.439
H 3.073 -1.918 3.031
H 2.213 -0.004 1.688
H -0.106 -0.778 1.349
H 0.453 -2.040 0.257
H 0.851 0.950 -0.192
H -2.128 -0.161 0.598
H -3.281 1.451 -1.701
H -3.974 -0.017 -0.988
H -5.697 2.428 -0.976
H -5.400 3.468 0.428
H -4.273 3.484 -0.925
H -6.534 1.936 1.647
H -5.095 2.052 2.666
H -6.840 0.600 3.711
H -5.376 -0.326 3.344
H -6.791 -0.463 2.298
H -3.017 3.331 1.396
H -2.991 1.731 2.148
H -0.811 1.800 1.183
H 1.719 0.233 -2.396
H 1.512 -1.447 -1.921
H 3.213 1.877 -1.418
H 5.543 -2.116 -0.646
H 6.315 -1.470 -2.087
H 5.898 -0.384 -0.761
H 4.917 0.886 -2.781
H 5.057 -0.477 -3.889
H 3.484 0.257 -3.610
H 4.579 -2.762 -3.188
H 3.460 -3.080 -1.871
H 2.920 -2.197 -3.303
H 3.033 -2.403 0.029
H 4.114 -1.282 0.837

Harmonic vibrations (cm^-1): 14, 17, 30, 49, 61, 64, 79, 93, 102, 121, 129, 137, 141, 168, 178, 187, 219, 219, 233, 241, 259, 261, 272, 277, 285, 292, 314, 331, 337, 342, 350, 354, 357, 373, 395, 402, 423, 428, 453, 462, 468, 501, 504, 534, 555, 565, 612, 652, 680, 694, 776, 798, 818, 819, 826, 863, 864, 869, 896, 913, 920, 930, 936, 939, 948, 952, 954, 963, 965, 978, 986, 1002, 1021, 1024, 1035, 1040, 1044, 1052, 1064, 1110, 1119, 1131, 1133, 1144, 1153, 1173, 1180, 1187, 1196, 1205, 1216, 1224, 1246, 1252, 1260, 1270, 1271, 1277, 1287, 1293, 1300, 1309, 1314, 1317, 1320, 1331, 1348, 1368, 1371, 1374, 1386, 1400, 1401, 1405, 1410, 1410, 1429, 1432, 1458, 1473, 1479, 1482, 1485, 1492, 1493, 1496, 1498, 1500, 1503, 1506, 1511, 1516, 1520, 1528, 1536, 1690, 2702, 3000, 3014, 3022, 3032, 3034, 3035, 3036, 3036, 3037, 3042, 3044, 3048, 3054, 3060, 3068, 3078, 3085, 3091, 3104, 3107, 3111, 3117, 3119, 3120, 3122, 3123, 3125, 3126, 3128, 3131, 3134, 3136, 3154, 3239
Zero-point energy: 14.081 eV
Entropy at 298.15 K (vibrations below 60 cm^-1 counted as 60): 745.3 J/(mol K)
Rotational constants (GHz): 0.350, 0.091, 0.082

### O=C(Br)C(=O)Oc1ccccc1, C8H5BrO3

17
O=C(Br)C(=O)Oc1ccccc1 C8H5BrO3
O -0.157 -4.100 0.192
C -0.269 -3.504 -0.822
Br -0.521 -4.358 -2.523
C -0.235 -1.966 -0.941
O -0.401 -1.374 -1.962
O 0.000 -1.450 0.270
C 0.065 -0.051 0.354
C -0.904 0.587 1.106
C -0.831 1.968 1.253
C 0.199 2.682 0.650
C 1.164 2.015 -0.097
C 1.104 0.635 -0.251
H -1.692 0.008 1.565
H -1.580 2.482 1.837
H 0.250 3.755 0.763
H 1.966 2.568 -0.565
H 1.843 0.102 -0.831

Harmonic vibrations (cm^-1): 4, 17, 56, 74, 184, 209, 280, 363, 374, 416, 457, 503, 548, 556, 622, 698, 744, 766, 778, 840, 860, 926, 970, 983, 1006, 1022, 1044, 1096, 1174, 1183, 1219, 1268, 1324, 1348, 1492, 1529, 1643, 1652, 1817, 1837, 3191, 3200, 3209, 3215, 3219
Zero-point energy: 3.094 eV
Entropy at 298.15 K (vibrations below 60 cm^-1 counted as 60): 442.2 J/(mol K)
Rotational constants (GHz): 2.380, 0.273, 0.260

### CC(=O)O/C(=C/O)C1CC1, C7H10O3

20
CC(=O)O/C(=C/O)C1CC1 C7H10O3
C -1.294 2.811 1.095
C -1.184 1.333 0.876
O -1.566 0.478 1.628
O -0.585 1.072 -0.312
C -0.378 -0.286 -0.604
C -0.962 -0.749 -1.710
O -0.830 -2.013 -2.186
C 0.524 -1.054 0.276
C 1.917 -0.532 0.494
C 1.716 -1.765 -0.335
H -1.727 2.998 2.070
H -1.919 3.247 0.319
H -0.310 3.269 1.022
H -1.592 -0.126 -2.326
H -0.265 -2.503 -1.578
H 0.062 -1.529 1.130
H 2.185 0.375 -0.026
H 2.340 -0.645 1.480
H 1.865 -1.667 -1.400
H 2.004 -2.715 0.089

Harmonic vibrations (cm^-1): 46, 50, 84, 101, 141, 173, 242, 315, 322, 354, 435, 482, 568, 580, 616, 726, 746, 814, 845, 893, 924, 938, 950, 1028, 1056, 1072, 1090, 1098, 1142, 1170, 1194, 1211, 1222, 1270, 1317, 1379, 1409, 1436, 1474, 1481, 1488, 1513, 1746, 1812, 3067, 3142, 3144, 3154, 3175, 3183, 3230, 3234, 3250, 3796
Zero-point energy: 4.422 eV
Entropy at 298.15 K (vibrations below 60 cm^-1 counted as 60): 429.2 J/(mol K)
Rotational constants (GHz): 2.032, 0.951, 0.756